**Computed conformers of c1coc([C@@H]2N[C@H]2[C@@H]2CO2)c1 (gas phase, atoms numbered as in the SMILES, hydrogens last, from a machine-learned potential, ±0.4 kJ/mol)**

| conformer | shape | relative energy (kJ/mol) |
| --- | --- | --- |
| 1 | O3-C4-C5-N6 174°; N6-C7-C8-C9 115° | 0.0 |
| 2 | O3-C4-C5-N6 36°; N6-C7-C8-C9 -121° | 0.1 |